**Computed isomers of C15H23ClN4OSi (gas phase, 298.15 K, ±1.3 kJ/mol)**

isomer	enthalpy above the lowest of these (kJ/mol)
C[Si](C)(C)c1ncc(Cl)cc1NC(=O)N1CN[C@H]2CCC[C@H]21	0
C[Si](C)(C)c1ncc(Cl)cc1NC(=O)N1CN[C@H]2CCC[C@@H]21	52